**Computed geometry (gas phase, Å, at the energy minimum)**

41
C15H21N3OSi
H -2.382 4.711 -1.115
C -0.341 -0.344 3.186
H 1.912 0.481 1.408
C -2.786 1.685 -0.322
H -2.295 -2.245 1.373
C 0.102 0.069 -3.045
H 2.537 -0.242 -0.070
C -2.035 0.555 -0.022
C -1.336 -2.731 1.553
C 1.480 1.669 -0.336
N 0.803 -0.743 -2.236
C 1.621 -2.468 2.161
Si 0.062 -1.507 1.785
H -2.546 -0.374 0.195
H -1.259 0.208 2.985
H 2.972 0.196 -4.276
H -1.443 -3.335 2.456
C 0.388 -1.414 -1.015
C 1.697 0.308 0.352
C -0.644 0.626 -0.009
H -0.603 -1.832 -1.189
H 1.483 -3.077 3.056
H 1.887 -3.142 1.345
H 2.471 -1.807 2.336
H 1.997 2.477 0.180
C 2.083 0.016 -3.698
H -1.143 -3.416 0.726
H 1.092 -2.234 -0.877
H -3.866 1.656 -0.331
C 0.363 -0.484 0.210
C -0.755 2.967 -0.621
H 1.840 1.658 -1.368
C -2.144 2.886 -0.617
C -0.016 1.831 -0.316
H -0.947 0.265 -2.906
O -2.938 3.959 -0.900
N 0.878 0.569 -3.990
H -0.263 3.901 -0.870
N 2.094 -0.784 -2.644
H -0.475 -0.899 4.116
H 0.455 0.385 3.348
SMILES: C[Si](C)(C)[C@]1(Cn2cncn2)CCc2cc(O)ccc21

43
C11H20N6O4SSi
H -0.970 -0.752 -0.950
O -3.657 2.924 0.959
H -5.517 -0.502 -1.240
H 2.823 -1.612 -2.225
H -0.051 0.252 -2.956
H 0.234 0.284 2.465
O 4.605 -2.704 2.232
H 3.679 0.973 0.123
H 0.561 1.887 -2.656
C 1.014 0.275 1.704
H -1.528 1.426 -1.600
H 3.822 1.343 -1.596
C 0.400 0.393 0.299
H -5.231 0.101 0.364
H 2.684 -1.940 -0.503
N 1.259 -2.108 2.138
C 0.838 0.834 -2.707
O -4.183 1.057 1.912
C 3.370 -2.215 2.146
H 2.823 2.365 -0.566
C -1.764 1.856 -0.632
H 1.288 -2.159 -1.562
N 1.799 -0.933 1.915
H -2.210 2.834 -0.791
C -2.746 0.929 0.068
H 4.526 -3.646 2.411
C 2.157 -1.530 -1.364
Si 1.663 0.259 -1.134
C 3.134 1.335 -0.749
H 1.695 1.100 1.898
S -0.261 2.120 0.320
O -3.245 0.020 -2.084
C -0.753 -0.612 0.111
N -4.945 0.012 -0.595
C -3.684 0.288 -0.983
H -2.707 -1.056 0.938
H -1.811 0.146 1.838
C -2.035 -0.206 0.832
N -3.589 1.716 1.064
H 1.543 0.717 -3.533
N 2.258 -2.955 2.286
H -0.423 -1.579 0.491
N 3.133 -0.934 1.913
SMILES: C[Si](C)(C)[C@]1(Cn2nnc(O)n2)CC[C@@](C(N)=O)([N+](=O)[O-])CS1

28
C8H17FOSi
H 0.563 -3.201 -1.529
C -0.133 2.409 1.657
H 1.880 3.231 -0.795
H 0.636 2.118 2.373
C -1.192 1.988 -1.200
Si 0.186 1.622 0.003
C 1.836 2.146 -0.691
H 1.258 -2.889 0.055
C -1.054 -2.005 1.260
C 0.248 -0.269 0.283
H 2.646 1.839 -0.030
H -0.300 -2.240 2.014
H -0.194 -0.864 -1.706
H -1.014 1.521 -2.170
C -0.892 -2.901 0.050
H -0.136 3.498 1.583
C 0.446 -2.612 -0.620
H -2.039 -2.104 1.709
H -2.143 1.619 -0.815
H -1.097 2.088 2.050
O -0.944 -0.620 0.909
H -1.709 -2.708 -0.650
H -0.960 -3.944 0.361
H -1.287 3.062 -1.364
H 2.017 1.712 -1.675
C 0.540 -1.125 -0.939
H 1.527 -0.863 -1.322
F 1.311 -0.509 1.199
SMILES: C[Si](C)(C)[C@]1(F)CCCCO1

33
C9H20N2OSi
C 0.392 0.575 2.766
N -2.161 -1.435 -1.886
C 0.325 -0.803 0.056
H -0.052 1.338 3.409
C 1.213 0.146 -2.009
H -2.524 1.475 1.796
C -1.282 -0.399 -1.890
C 0.137 2.381 0.326
N -0.276 -2.039 0.611
H 2.273 -0.683 1.089
C -2.189 0.638 1.179
Si -0.323 0.718 1.039
H -0.341 2.527 -0.642
H -1.873 -2.347 -1.584
H 2.105 -1.959 -0.113
C 1.855 -0.917 0.109
H 0.312 -1.808 -1.802
H 1.214 2.507 0.209
O -1.622 0.741 -2.157
H 2.666 0.974 -0.608
H 1.500 -0.129 -3.023
C 0.122 -0.779 -1.479
H -1.248 -1.891 0.856
H -2.669 0.733 0.205
H 3.268 -0.421 -1.472
H -2.545 -0.274 1.661
H 0.840 1.166 -2.046
H -3.130 -1.246 -2.065
C 2.380 0.002 -1.005
H 0.181 -0.395 3.219
H 1.472 0.726 2.780
H 0.194 -2.291 1.473
H -0.214 3.166 1.000
SMILES: C[Si](C)(C)[C@]1(N)CCC[C@@H]1C(N)=O

46
C14H24N4O2SSi
C 1.483 -0.548 -3.036
H -1.806 1.180 -0.409
C 0.135 0.131 -0.369
H -3.963 -2.396 1.142
H 2.398 0.012 -2.831
C -1.855 -2.545 1.554
H -0.998 2.522 -2.328
Si -0.032 0.235 -2.263
H 0.672 -1.487 0.989
N 1.451 0.692 -0.045
O 1.308 0.741 2.245
N -3.044 0.122 1.621
H 2.118 0.869 -0.779
H -2.884 -0.833 3.519
N 5.175 2.210 2.033
H -0.168 2.140 -3.835
C -0.006 -1.334 0.146
H -3.181 1.039 2.030
C -1.637 -0.073 1.311
C 1.905 0.918 1.201
H -1.769 -3.519 1.069
C -3.468 -0.897 2.588
H -1.658 -0.588 -3.905
N 4.059 1.653 0.148
H -1.515 -1.732 -2.573
C 3.311 1.450 1.190
H 1.632 -1.569 -2.684
C -1.562 -0.671 -2.820
H 0.240 -2.077 -0.616
C -3.297 -2.294 2.002
H 1.370 -0.585 -4.121
O 3.885 1.750 2.345
H -2.468 -0.260 -2.374
C 5.210 2.126 0.728
H -1.017 -0.073 2.219
H 0.761 2.583 -2.405
H -1.190 -2.554 2.424
H 7.328 2.921 0.813
C -1.035 0.910 0.319
C -1.447 -1.418 0.625
S 6.584 2.568 -0.242
H -2.117 -1.427 -0.241
H -3.603 -3.033 2.744
H -4.514 -0.723 2.839
H -0.677 1.828 0.781
C -0.118 2.036 -2.750
SMILES: C[Si](C)(C)[C@]1(NC(=O)c2nc(S)no2)C[C@H]2CCCN[C@@H]2C1